Computed positions (Å), relaxed molecules. Atoms in the order of the SMILES, hydrogens last

CO/C=C\C=C\B(O)O

Angles: C1–O2–C3 119°, O2–C3–C4 133°, C3–C4–C5 133°, C4–C5–C6 123°, C5–C6–B7 122°, C6–B7–O8 123°, C6–B7–O9 119°, O8–B7–O9 117°

atom,x (Å),y (Å),z (Å)
C1,2.162,-1.276,-1.143
O2,1.296,-1.747,-2.160
C3,-0.008,-1.421,-2.112
C4,-0.735,-0.681,-1.248
C5,-0.389,0.043,-0.042
C6,-1.283,0.759,0.672
B7,-0.869,1.523,1.955
O8,-1.741,2.268,2.706
O9,0.429,1.468,2.375
H10,3.147,-1.660,-1.390
H11,1.856,-1.655,-0.168
H12,2.186,-0.187,-1.125
H13,-0.513,-1.864,-2.958
H14,-1.780,-0.625,-1.529
H15,0.626,0.025,0.325
H16,-2.309,0.787,0.313
H17,-2.633,2.264,2.358
H18,0.558,1.981,3.175

CC(=O)O/C=N\C(=O)CO

Angles: C1–C2–O3 128°, C1–C2–O4 110°, O3–C2–O4 123°, C2–O4–C5 117°, O4–C5–N6 121°, C5–N6–C7 120°, N6–C7–O8 123°, N6–C7–C9 115°, O8–C7–C9 122°, C7–C9–O10 111°

atom,x (Å),y (Å),z (Å)
C1,-1.313,0.712,2.562
C2,-0.714,-0.562,2.072
O3,-0.745,-1.632,2.603
O4,-0.083,-0.342,0.858
C5,0.524,-1.415,0.262
N6,1.156,-1.294,-0.817
C7,1.277,-0.041,-1.434
O8,2.160,0.740,-1.179
C9,0.276,0.224,-2.533
O10,0.501,1.470,-3.122
H11,-2.068,1.051,1.854
H12,-1.759,0.550,3.537
H13,-0.544,1.479,2.616
H14,0.414,-2.357,0.781
H15,0.355,-0.583,-3.267
H16,-0.727,0.175,-2.097
H17,1.290,1.826,-2.692

C#CC[C@@H](O)/C=C/C(=O)c1ccncc1

Angles: C1–C2–C3 176°, C2–C3–C4 111°, C3–C4–O5 111°, C3–C4–C6 111°, O5–C4–C6 113°, C4–C6–C7 124°, C6–C7–C8 120°, C7–C8–O9 122°, C7–C8–C10 118°, O9–C8–C10 120°, C8–C10–C11 123°, C8–C10–C15 119°, C11–C10–C15 118°, C10–C11–C12 119°, C11–C12–N13 124°, C12–N13–C14 117°, N13–C14–C15 124°, C10–C15–C14 119°

atom,x (Å),y (Å),z (Å)
C1,0.105,-1.544,-3.725
C2,-0.977,-1.082,-3.467
C3,-2.286,-0.569,-3.066
C4,-2.434,-0.594,-1.536
O5,-2.248,-1.896,-1.031
C6,-1.543,0.424,-0.892
C7,-0.678,0.158,0.088
C8,0.142,1.246,0.676
O9,-0.006,2.410,0.350
C10,1.163,0.890,1.713
C11,1.647,-0.402,1.900
C12,2.612,-0.619,2.877
N13,3.096,0.338,3.668
C14,2.620,1.575,3.482
C15,1.673,1.901,2.524
H16,1.059,-1.934,-3.986
H17,-2.419,0.447,-3.435
H18,-3.068,-1.191,-3.500
H19,-3.469,-0.332,-1.304
H20,-1.438,-2.242,-1.423
H21,-1.624,1.446,-1.247
H22,-0.595,-0.846,0.479
H23,1.306,-1.230,1.297
H24,3.013,-1.613,3.032
H25,3.023,2.340,4.133
H26,1.326,2.915,2.397

O=[N+]([O-])c1ccc(-c2cccc(/C=C\[SiH3])c2)cc1

Angles: O1–N2–O3 125°, O1–N2–C4 118°, O3–N2–C4 118°, N2–C4–C5 119°, N2–C4–C18 119°, C5–C4–C18 122°, C4–C5–C6 119°, C5–C6–C7 121°, C6–C7–C8 121°, C6–C7–C17 119°, C8–C7–C17 120°, C7–C8–C9 121°, C7–C8–C16 120°, C9–C8–C16 119°, C8–C9–C10 120°, C9–C10–C11 120°, C10–C11–C12 120°, C11–C12–C13 120°, C11–C12–C16 119°, C13–C12–C16 122°, C12–C13–C14 126°, C13–C14–Si15 128°, C8–C16–C12 121°, C7–C17–C18 121°, C4–C18–C17 119°

atom,x (Å),y (Å),z (Å)
O1,-3.370,-4.634,0.459
N2,-3.799,-3.540,0.794
O3,-4.939,-3.327,1.181
C4,-2.880,-2.399,0.724
C5,-3.343,-1.142,1.083
C6,-2.468,-0.068,1.013
C7,-1.146,-0.243,0.593
C8,-0.217,0.904,0.518
C9,-0.264,1.930,1.463
C10,0.606,3.010,1.370
C11,1.539,3.070,0.343
C12,1.625,2.040,-0.597
C13,2.642,2.100,-1.656
C14,3.302,1.054,-2.183
Si15,3.248,-0.729,-1.650
C16,0.726,0.976,-0.508
C17,-0.714,-1.527,0.242
C18,-1.577,-2.611,0.304
H19,-4.367,-1.020,1.397
H20,-2.823,0.921,1.264
H21,-0.973,1.879,2.279
H22,0.563,3.800,2.105
H23,2.219,3.909,0.275
H24,2.881,3.099,-2.008
H25,4.015,1.292,-2.966
H26,2.156,-1.478,-2.310
H27,4.527,-1.357,-2.032
H28,3.057,-0.842,-0.190
H29,0.722,0.218,-1.282
H30,0.311,-1.682,-0.063
H31,-1.256,-3.607,0.041